Isomers (calculated, isolated molecules, 298.15 K):

**C13H11F2NS (±0.7 kcal/mol)**

| isomer | relative enthalpy (kcal/mol) |
| --- | --- |
| FC(F)c1cccc(CSc2ccccn2)c1 | 0.0 |
| FC(F)c1cccnc1CSc1ccccc1 | 2.3 |
| C=C[C@@H](S/C=C/c1ccc(C#N)cc1)C(F)F | 30.1 |

**C10H16O2S (±0.2 kcal/mol)**

| isomer | relative enthalpy (kcal/mol) |
| --- | --- |
| C=C[C@@H](CCO)S/C=C/CC(C)=O | 0.0 |
| C=C[C@@H](CCO)S/C=C\CC(C)=O | 0.0 |

**C12H19N5O3S (±0.3 kcal/mol)**

| isomer | relative enthalpy (kcal/mol) |
| --- | --- |
| O=S(=O)(C/C=N/[C@@H]1CCCCNCC1)c1nncnc1O | 0.0 |
| O=S(=O)(C/C=N\[C@@H]1CCCCNCC1)c1nncnc1O | 3.0 |